Electron affinities of radicals, calculated (isolated molecules, 298.15 K, ±0.03 eV)

radical                                    anion                                       electron affinity (eV)
O=C(O[CH]S(=O)(=O)Nc1ccc2ccccc2c1)c1cnon1  O=C(O[CH-]S(=O)(=O)Nc1ccc2ccccc2c1)c1cnon1  2.834
O=C(OCS(=O)(=O)[N]c1ccc2ccccc2c1)c1cnon1   O=C(OCS(=O)(=O)[N-]c1ccc2ccccc2c1)c1cnon1   3.651